Computed conformers (isolated molecules, atoms numbered as in the SMILES, hydrogens last, machine-learned potential, ±0.4 kJ/mol)

C#COB(O)[C@@H](N/C(=N/O)NN)c1ncoc1OC:

conformer: shape | energy above the lowest (kJ/mol)
1: C2-O3-B4-O5 -1°; O3-B4-O5-H21 173°; O3-B4-C6-N7 108°; B4-C6-N7-C8 157°; C6-N7-C8-N9 -129° | 0.00
2: C2-O3-B4-O5 -176°; O3-B4-O5-H21 179°; O3-B4-C6-N7 -64°; B4-C6-N7-C8 -152°; C6-N7-C8-N9 33° | 0.29

C#COB(O)[C@@]12OC[C@@H](C#C)C[C@H]1C[C@@H](/C(O)=N/c1nn[nH]n1)O2:

1: C2-O3-B4-O5 10°; O3-B4-O5-H26 178°; O3-B4-C6-O7 -134°; C14-C15-C16-O17 80°; C15-C16-O17-H37 -177°; B4 on C6 axial; O24 on C6 equatorial; C10 on C9 equatorial; C14 on C13 equatorial; hydrogen bond O17-H···N20 1.77 Å | 0.00
2: C2-O3-B4-O5 -5°; O3-B4-O5-H26 5°; O3-B4-C6-O7 52°; C14-C15-C16-O17 76°; C15-C16-O17-H37 -178°; B4 on C6 axial; O24 on C6 equatorial; C10 on C9 equatorial; C14 on C13 equatorial; hydrogen bond O17-H···N20 1.77 Å | 3.20
3: C2-O3-B4-O5 9°; O3-B4-O5-H26 -15°; O3-B4-C6-O7 -132°; C14-C15-C16-O17 -84°; C15-C16-O17-H37 175°; B4 on C6 axial; O24 on C6 equatorial; C10 on C9 equatorial; C14 on C13 equatorial; hydrogen bond O17-H···N23 1.84 Å | 10.86

C#COB(O)[C@@H]1C[C@@](OC)(C(=O)C(=O)OC)CCC[C@@H]1CC:

1: C2-O3-B4-O5 3°; O3-B4-O5-H24 -174°; O3-B4-C6-C7 -169°; C7-C8-O9-C10 -175°; C7-C8-C11-O12 101°; hydrogen bond O5-H···O9 1.76 Å | 0.00
2: C2-O3-B4-O5 -21°; O3-B4-O5-H24 10°; O3-B4-C6-C7 -77°; C7-C8-O9-C10 -167°; C7-C8-C11-O12 99° | 3.82
3: C2-O3-B4-O5 -6°; O3-B4-O5-H24 4°; O3-B4-C6-C7 -71°; C7-C8-O9-C10 57°; C7-C8-C11-O12 24° | 6.06
4: C2-O3-B4-O5 177°; O3-B4-O5-H24 -177°; O3-B4-C6-C7 -63°; C7-C8-O9-C10 -178°; C7-C8-C11-O12 108° | 16.80
5: C2-O3-B4-O5 1°; O3-B4-O5-H24 176°; O3-B4-C6-C7 124°; C7-C8-O9-C10 54°; C7-C8-C11-O12 30° | 30.20